Bonds broken and formed (calculated, gas phase, 298.15 K, bond dissociation enthalpies in kJ/mol, ±2 kJ/mol)

N#CN1CCC(CN)C1 + chloromethane, CCl → acetonitrile, CC#N + NCC1CCN(Cl)C1
Broken: C-N in N#CN1CCC(CN)C1 456, C-Cl in chloromethane, CCl 350
Formed: C-C in acetonitrile, CC#N 512, N-Cl in NCC1CCN(Cl)C1 235
ΔH = 806 - 747 = 59 kJ/mol

NC(=O)CC=CS + hydrogen sulfide, S → NC(=O)CS + C=CS
Broken: C-C in NC(=O)CC=CS 411, S-H in hydrogen sulfide, S 380
Formed: C-S in NC(=O)CS 299, C-H in C=CS 465
ΔH = 791 - 764 = 27 kJ/mol

CN=C(CC=O)c1ccc(C)cc1 + hydrogen chloride, Cl → chloromethane, CCl + CN=C(CC=O)c1ccccc1
Broken: C-C in CN=C(CC=O)c1ccc(C)cc1 434, Cl-H in hydrogen chloride, Cl 431
Formed: C-Cl in chloromethane, CCl 350, C-H in CN=C(CC=O)c1ccccc1 472
ΔH = 865 - 822 = 43 kJ/mol